Bonds broken and formed (computed, isolated molecules, 298.15 K, bond dissociation enthalpies in kcal/mol, ±0.5 kcal/mol)

CSCCCCSC + N -> CSCN + CCCSC
Broken: C-C in CSCCCCSC 82.5, N-H in N 107.2
Formed: C-N in CSCN 79.5, C-H in CCCSC 101.4
ΔH = 189.7 - 180.9 = 8.8 kcal/mol